# Computed bonds broken and formed (isolated molecules, 298.15 K, bond dissociation enthalpies in kJ/mol, machine-learned potential, ±2 kJ/mol)

C#Cc1cccc(CCC)c1 + S -> C#Cc1cccc(S)c1 + CCC
Broken: C-C in C#Cc1cccc(CCC)c1 431.5, S-H in S 380.5
Formed: C-S in C#Cc1cccc(S)c1 366.8, C-H in CCC 424.1
ΔH = 812.0 - 790.9 = 21.1 kJ/mol

N#CCC=O + O -> N#CCO + C=O
Broken: C-C in N#CCC=O 307.1, O-H in O 496.4
Formed: C-O in N#CCO 348.4, C-H in C=O 368.5
ΔH = 803.5 - 716.9 = 86.6 kJ/mol